Calculated conformers of CS[C@H]1CS[C@@H](C#Cc2ccc(NC(C)=O)cc2)[C@H]1/C=N/O (gas phase, atoms numbered as in the SMILES, hydrogens last, ±0.1 kcal/mol)

| conformer | shape | relative energy (kcal/mol) |
| --- | --- | --- |
| 1 | C1-S2-C3-C4 -177°; C11-C12-N13-C14 -177°; C12-N13-C14-C15 177°; C6-C19-C20-N21 -121°; C20-N21-O22-H40 180° | 0.00 |
| 2 | C1-S2-C3-C4 -178°; C11-C12-N13-C14 1°; C12-N13-C14-C15 177°; C6-C19-C20-N21 -123°; C20-N21-O22-H40 -179° | 0.15 |
| 3 | C1-S2-C3-C4 -177°; C11-C12-N13-C14 180°; C12-N13-C14-C15 -177°; C6-C19-C20-N21 -123°; C20-N21-O22-H40 -180° | 0.25 |
| 4 | C1-S2-C3-C4 -177°; C11-C12-N13-C14 3°; C12-N13-C14-C15 176°; C6-C19-C20-N21 -123°; C20-N21-O22-H40 -179° | 0.50 |
| 5 | C1-S2-C3-C4 67°; C11-C12-N13-C14 177°; C12-N13-C14-C15 -179°; C6-C19-C20-N21 -124°; C20-N21-O22-H40 177° | 0.65 |